Calculated heats of reaction (gas phase, 298.15 K, from a machine-learned potential, ±0.8 kcal/mol):

reaction                                                                                           type                                                 heat of reaction (kcal/mol)  ΔG (kcal/mol)
COC(=O)c1cccc(C(=O)CC(C)C)c1 + NO ⇌ COC(=O)c1cccc(C(CC(C)C)=NO)c1 + O                              oxime formation                                      -9.5                         -7.5
COC(=O)c1cccc(C(=O)CC(C)C)c1 + ClCl ⇌ COC(=O)c1cccc(C(=O)CC(C)C)c1Cl + Cl                          chlorination of the aromatic ring                    -19.6                        -19.0
COC(=O)c1cccc(C(=O)CC(C)C)c1 + ClCl ⇌ COC(=O)c1cc(C(=O)CC(C)C)ccc1Cl + Cl                          chlorination of the aromatic ring                    -24.0                        -23.4
COC(=O)c1cccc(C(=O)CC(C)C)c1 + [H][H] ⇌ COC(=O)c1cccc(C(O)CC(C)C)c1                                hydrogenation of the C=O bond                        -12.1                        -3.6
COC(=O)c1cccc(C(=O)CC(C)C)c1 + CO ⇌ COC(=O)c1cccc(C(O)(CC(C)C)OC)c1                                addition of methanol to the carbonyl group           -6.1                         7.2
COC(=O)c1cccc(C(=O)CC(C)C)c1 + ClCl ⇌ COC(=O)c1cccc(C(=O)C(Cl)C(C)C)c1 + Cl                        chlorination of a saturated carbon                   -26.9                        -26.0
COC(=O)c1cccc(C(=O)CC(C)C)c1 + C ⇌ CCC + CCC(=O)c1cccc(C(=O)OC)c1                                  exchange of groups with methane                      4.1                          1.9
COC(=O)c1cccc(C(=O)CC(C)C)c1 + C#N ⇌ COC(=O)c1cccc(C(O)(C#N)CC(C)C)c1                              addition of hydrogen cyanide to the carbonyl group   -5.8                         5.8
c1cnc(-c2ccncc2)c(C2CCC2)c1 + [H][H] ⇌ CCC(C)c1cccnc1-c1ccncc1                                     opening of the four-membered ring with hydrogen      -34.9                        -27.5
c1cnc(-c2ccncc2)c(C2CCC2)c1 + O[N+](=O)[O-] ⇌ O=[N+]([O-])c1cnccc1-c1ncccc1C1CCC1 + O              nitration of the aromatic ring with nitric acid      -26.5                        -24.8
c1cnc(-c2ccncc2)c(C2CCC2)c1 + ClCl ⇌ Clc1ccc(C2CCC2)c(-c2ccncc2)n1 + Cl                            chlorination of the aromatic ring                    -30.8                        -30.2
c1cnc(-c2ccncc2)c(C2CCC2)c1 + ClCl ⇌ ClC1(c2cccnc2-c2ccncc2)CCC1 + Cl                              chlorination of a saturated carbon                   -30.9                        -29.9
c1cnc(-c2ccncc2)c(C2CCC2)c1 + O[N+](=O)[O-] ⇌ O=[N+]([O-])c1ccnc(-c2ccncc2)c1C1CCC1 + O            nitration of the aromatic ring with nitric acid      -25.0                        -23.2
c1cnc(-c2ccncc2)c(C2CCC2)c1 + ClCl ⇌ ClC1CC(c2cccnc2-c2ccncc2)C1 + Cl                              chlorination of a saturated carbon                   -31.6                        -30.9
c1cnc(-c2ccncc2)c(C2CCC2)c1 + ClCl ⇌ Clc1cnccc1-c1ncccc1C1CCC1 + Cl                                chlorination of the aromatic ring                    -28.5                        -27.8
c1cnc(-c2ccncc2)c(C2CCC2)c1 + [H][H] ⇌ CCCCc1cccnc1-c1ccncc1                                       opening of the four-membered ring with hydrogen      -33.8                        -26.0
COc1ccc(C(=O)CCC(=O)[SiH3])cc1 + C#N ⇌ COc1ccc(C(O)(C#N)CCC(=O)[SiH3])cc1                          addition of hydrogen cyanide to the carbonyl group   -6.8                         4.3
COc1ccc(C(=O)CCC(=O)[SiH3])cc1 + CO ⇌ COc1ccc(C(O)(CCC(=O)[SiH3])OC)cc1                            addition of methanol to the carbonyl group           -6.9                         6.0
COc1ccc(C(=O)CCC(=O)[SiH3])cc1 + CN ⇌ CN=C(CCC(=O)[SiH3])c1ccc(OC)cc1 + O                          imine formation with methylamine                     2.6                          3.8
COc1ccc(C(=O)CCC(=O)[SiH3])cc1 + O ⇌ COc1ccc(C(O)(O)CCC(=O)[SiH3])cc1                              hydration of the carbonyl group                      -2.5                         8.9
COc1ccc(C(=O)CCC(=O)[SiH3])cc1 + O ⇌ COc1ccc(C(=O)CCC(O)(O)[SiH3])cc1                              hydration of the carbonyl group                      -6.5                         5.5
COc1ccc(C(=O)CCC(=O)[SiH3])cc1 + O[N+](=O)[O-] ⇌ COc1ccc(C(=O)CCC(=O)[SiH3])c([N+](=O)[O-])c1 + O  nitration of the aromatic ring with nitric acid      -24.8                        -23.8
COc1ccc(C(=O)CCC(=O)[SiH3])cc1 + O[N+](=O)[O-] ⇌ COc1ccc(C(=O)CCC(=O)[SiH3])cc1[N+](=O)[O-] + O    nitration of the aromatic ring with nitric acid      -23.6                        -22.6
COc1ccc(C(=O)CCC(=O)[SiH3])cc1 + [H][H] ⇌ COc1ccc(C(O)CCC(=O)[SiH3])cc1                            hydrogenation of the C=O bond                        -10.4                        -2.0
C#CCCC(Cl)B(O)O + [H][H] ⇌ C=CCCC(Cl)B(O)O                                                         hydrogenation of the C#C bond to C=C                 -40.0                        -31.2
C#CCCC(Cl)B(O)O ⇌ C#CCC=CB(O)O + Cl                                                                loss of hydrogen chloride                            15.3                         4.0
C#CCCC(Cl)B(O)O + ClCl ⇌ C#CC(Cl)CC(Cl)B(O)O + Cl                                                  chlorination of a saturated carbon                   -26.4                        -25.9
C#CCCC(Cl)B(O)O + C ⇌ C#CCCC + OB(O)CCl                                                            exchange of groups with methane                      4.6                          2.0
C#CCCC(Cl)B(O)O + O ⇌ C#CCCC(O)B(O)O + Cl                                                          exchange of chlorine for hydroxyl                    6.5                          6.8
C#CCCC(Cl)B(O)O + ClCl ⇌ C#CCC(Cl)C(Cl)B(O)O + Cl                                                  chlorination of a saturated carbon                   -29.7                        -29.0
C#CCCC(Cl)B(O)O + C ⇌ C#CCC + CC(Cl)B(O)O                                                          exchange of groups with methane                      3.6                          1.2
CC(=O)OC(C)O[N+](=O)[O-] + O ⇌ CC(=O)OC(C)O + O[N+](=O)[O-]                                        hydrolysis of the nitrate                            -0.7                         -1.7
CC(=O)OC(C)O[N+](=O)[O-] + ClCl ⇌ CC(OC(=O)CCl)O[N+](=O)[O-] + Cl                                  chlorination of a saturated carbon                   -22.3                        -21.4
CC(=O)OC(C)O[N+](=O)[O-] + C ⇌ CC + CC(OC=O)O[N+](=O)[O-]                                          exchange of groups with methane                      11.8                         11.7
CC(=O)OC(C)O[N+](=O)[O-] + ClCl ⇌ CC(=O)OC(C)(Cl)O[N+](=O)[O-] + Cl                                chlorination of a saturated carbon                   -21.0                        -20.1
CC(=O)OC(C)O[N+](=O)[O-] + O ⇌ CC(=O)O + CC(O)O[N+](=O)[O-]                                        hydrolysis of the C(=O)-O bond                       -1.6                         -2.6
CCN(C)C(=O)Cc1ccccc1 + ClCl ⇌ CC(Cl)N(C)C(=O)Cc1ccccc1 + Cl                                        chlorination of a saturated carbon                   -32.3                        -31.4
CCN(C)C(=O)Cc1ccccc1 + O[N+](=O)[O-] ⇌ CCN(C)C(=O)Cc1cccc([N+](=O)[O-])c1 + O                      nitration of the aromatic ring with nitric acid      -30.2                        -29.0
CCN(C)C(=O)Cc1ccccc1 + ClCl ⇌ CCN(C)C(=O)C(Cl)c1ccccc1 + Cl                                        chlorination of a saturated carbon                   -25.8                        -25.1
CCN(C)C(=O)Cc1ccccc1 + O[N+](=O)[O-] ⇌ CCN(C)C(=O)Cc1ccc([N+](=O)[O-])cc1 + O                      nitration of the aromatic ring with nitric acid      -30.5                        -29.0
CCN(C)C(=O)Cc1ccccc1 + C ⇌ CCN(C)C(C)=O + Cc1ccccc1                                                exchange of groups with methane                      3.2                          -0.6
CCN(C)C(=O)Cc1ccccc1 + ClCl ⇌ CCN(C)C(=O)Cc1ccccc1Cl + Cl                                          chlorination of the aromatic ring                    -30.0                        -29.2
CCN(C)C(=O)Cc1ccccc1 + O ⇌ CCNC + O=C(O)Cc1ccccc1                                                  hydrolysis of the C(=O)-N bond                       7.6                          5.5
CCN(C)C(=O)Cc1ccccc1 + C ⇌ CC + CN(C)C(=O)Cc1ccccc1                                                exchange of groups with methane                      5.1                          3.4
CSC(C)CC(C)=O + CO ⇌ COC(C)(O)CC(C)SC                                                              addition of methanol to the carbonyl group           -10.3                        4.2
CSC(C)CC(C)=O + ClCl ⇌ CSC(C)(Cl)CC(C)=O + Cl                                                      chlorination of a saturated carbon                   -29.5                        -27.7
CSC(C)CC(C)=O + OO ⇌ CC(=O)CC(C)S(C)=O + O                                                         oxidation of the sulfur atom with hydrogen peroxide  -53.6                        -51.1
CSC(C)CC(C)=O + C#N ⇌ CSC(C)CC(C)(O)C#N                                                            addition of hydrogen cyanide to the carbonyl group   -12.6                        0.1
CSC(C)CC(C)=O + ClCl ⇌ CC(=O)CC(C)SCCl + Cl                                                        chlorination of a saturated carbon                   -28.1                        -26.8
CSC(C)CC(C)=O + O ⇌ CSC(C)CC(C)(O)O                                                                hydration of the carbonyl group                      -6.5                         6.4
CSC(C)CC(C)=O + [H][H] ⇌ CSC(C)CC(C)O                                                              hydrogenation of the C=O bond                        -14.4                        -4.4
CSC(C)CC(C)=O + CN ⇌ CN=C(C)CC(C)SC + O                                                            imine formation with methylamine                     0.7                          1.8
CC(=O)CC(=O)OCc1cccs1 + ClCl ⇌ CC(=O)C(Cl)C(=O)OCc1cccs1 + Cl                                      chlorination of a saturated carbon                   -24.5                        -23.4
CC(=O)CC(=O)OCc1cccs1 + [H][H] ⇌ CC(O)CC(=O)OCc1cccs1                                              hydrogenation of the C=O bond                        -17.4                        -8.1
CC(=O)CC(=O)OCc1cccs1 + O ⇌ CC(O)(O)CC(=O)OCc1cccs1                                                hydration of the carbonyl group                      -9.4                         3.4
CC(=O)CC(=O)OCc1cccs1 + O ⇌ CC(=O)CC(=O)O + OCc1cccs1                                              hydrolysis of the C(=O)-O bond                       4.1                          2.0
CC(=O)CC(=O)OCc1cccs1 + ClCl ⇌ O=C(CCl)CC(=O)OCc1cccs1 + Cl                                        chlorination of a saturated carbon                   -26.3                        -24.7
CC(=O)CC(=O)OCc1cccs1 + C#N ⇌ CC(O)(C#N)CC(=O)OCc1cccs1                                            addition of hydrogen cyanide to the carbonyl group   -13.3                        -1.2
CC(=O)CC(=O)OCc1cccs1 + O[N+](=O)[O-] ⇌ CC(=O)CC(=O)OCc1sccc1[N+](=O)[O-] + O                      nitration of the aromatic ring with nitric acid      -27.9                        -26.1
CC(=O)CC(=O)OCc1cccs1 + C ⇌ CC(=O)OCc1cccs1 + CC(C)=O                                              exchange of groups with methane                      0.1                          -3.0